Computed conformers (gas phase, atoms numbered as in the SMILES, hydrogens last, from a machine-learned potential, ±0.4 kJ/mol)

NCO/C(=C\c1cn(CC(N)=O)nn1)CN

conformer: shape, relative energy (kJ/mol)
1: H17-N1-C2-O3 -62°; N1-C2-O3-C4 179°; C2-O3-C4-C5 159°; C4-C5-C6-C7 5°; C7-N8-C9-C10 -99°; hydrogen bond N11-H···N13 2.21 Å, 0.0
2: H17-N1-C2-O3 -63°; N1-C2-O3-C4 179°; C2-O3-C4-C5 159°; C4-C5-C6-C7 4°; C7-N8-C9-C10 100°; hydrogen bond N11-H···N13 2.19 Å, 0.3
3: H17-N1-C2-O3 61°; N1-C2-O3-C4 172°; C2-O3-C4-C5 -143°; C4-C5-C6-C7 -6°; C7-N8-C9-C10 96°; hydrogen bond N11-H···N13 2.22 Å, 8.6
4: H17-N1-C2-O3 54°; N1-C2-O3-C4 -101°; C2-O3-C4-C5 -76°; C4-C5-C6-C7 -172°; C7-N8-C9-C10 96°; hydrogen bond N11-H···N13 2.25 Å, 14.3

NCOC(=O)[C@H](/C=N/O)C(=O)n1nnnc1C(N)=O

1: H20-N1-C2-O3 62°; N1-C2-O3-C4 176°; C2-O3-C4-O5 4°; O3-C4-C6-C7 -164°; C4-C6-C7-N8 147°, 0.0
2: H20-N1-C2-O3 -62°; N1-C2-O3-C4 178°; C2-O3-C4-O5 2°; O3-C4-C6-C7 -88°; C4-C6-C7-N8 117°, 0.5
3: H20-N1-C2-O3 62°; N1-C2-O3-C4 -175°; C2-O3-C4-O5 -5°; O3-C4-C6-C7 -19°; C4-C6-C7-N8 -138°, 3.5
4: H20-N1-C2-O3 -63°; N1-C2-O3-C4 -172°; C2-O3-C4-O5 -9°; O3-C4-C6-C7 -47°; C4-C6-C7-N8 -146°, 3.9

NCOC(=O)[C@H](/C=N\O)C(=O)n1nnnc1C(N)=O

1: H20-N1-C2-O3 -57°; N1-C2-O3-C4 161°; C2-O3-C4-O5 11°; O3-C4-C6-C7 168°; C4-C6-C7-N8 -179°, 0.0
2: H20-N1-C2-O3 -62°; N1-C2-O3-C4 172°; C2-O3-C4-O5 6°; O3-C4-C6-C7 147°; C4-C6-C7-N8 176°, 6.7
3: H20-N1-C2-O3 66°; N1-C2-O3-C4 -70°; C2-O3-C4-O5 -5°; O3-C4-C6-C7 38°; C4-C6-C7-N8 -91°, 9.2
4: H20-N1-C2-O3 62°; N1-C2-O3-C4 -175°; C2-O3-C4-O5 -6°; O3-C4-C6-C7 -37°; C4-C6-C7-N8 180°, 11.9
5: H20-N1-C2-O3 66°; N1-C2-O3-C4 -70°; C2-O3-C4-O5 -4°; O3-C4-C6-C7 -31°; C4-C6-C7-N8 -174°; hydrogen bond N18-H···O11 1.86 Å, 12.1

NCOC(=O)CC(=O)c1ccccc1F

1: H16-N1-C2-O3 65°; N1-C2-O3-C4 -72°; C2-O3-C4-O5 -1°; O3-C4-C6-C7 -169°; C4-C6-C7-O8 -118°, 0.0
2: H16-N1-C2-O3 59°; N1-C2-O3-C4 73°; C2-O3-C4-O5 -1°; O3-C4-C6-C7 -168°; C4-C6-C7-O8 -117°, 0.9
3: H16-N1-C2-O3 60°; N1-C2-O3-C4 177°; C2-O3-C4-O5 -1°; O3-C4-C6-C7 -170°; C4-C6-C7-O8 -119°, 7.3
4: H16-N1-C2-O3 61°; N1-C2-O3-C4 178°; C2-O3-C4-O5 3°; O3-C4-C6-C7 11°; C4-C6-C7-O8 -113°, 8.3
5: H16-N1-C2-O3 -61°; N1-C2-O3-C4 174°; C2-O3-C4-O5 5°; O3-C4-C6-C7 85°; C4-C6-C7-O8 -4°, 9.6

NCOC(=O)c1nc(O[C@H]2CC[C@@H](S(N)(=O)=O)S2)nc2ncoc12

1: H25-N1-C2-O3 -66°; N1-C2-O3-C4 72°; C2-O3-C4-O5 0°; O3-C4-C6-N7 1°; N7-C8-O9-C10 -19°, 0.0
2: H25-N1-C2-O3 -59°; N1-C2-O3-C4 -72°; C2-O3-C4-O5 -1°; O3-C4-C6-N7 -179°; N7-C8-O9-C10 174°, 13.8
3: H25-N1-C2-O3 -62°; N1-C2-O3-C4 -179°; C2-O3-C4-O5 -2°; O3-C4-C6-N7 -4°; N7-C8-O9-C10 3°, 14.5
4: H25-N1-C2-O3 -82°; N1-C2-O3-C4 170°; C2-O3-C4-O5 11°; O3-C4-C6-N7 1°; N7-C8-O9-C10 109°; hydrogen bond N15-H···N7 2.01 Å, 17.3
5: H25-N1-C2-O3 -61°; N1-C2-O3-C4 180°; C2-O3-C4-O5 0°; O3-C4-C6-N7 5°; N7-C8-O9-C10 178°, 26.8

NCOC(=O)c1nnc(CS[C@H]2CN[C@H]3CCCCN[C@H]3C2)[nH]1

1: H24-N1-C2-O3 92°; N1-C2-O3-C4 -72°; C2-O3-C4-O5 -3°; O3-C4-C6-N7 168°; N8-C9-C10-S11 139°; S11 on C12 axial; C16 on C15 equatorial; N20 on C21 axial; hydrogen bond N23-H···N20 1.83 Å, 0.0
2: H24-N1-C2-O3 -61°; N1-C2-O3-C4 180°; C2-O3-C4-O5 1°; O3-C4-C6-N7 2°; N8-C9-C10-S11 122°; S11 on C12 equatorial; C16 on C15 axial; N20 on C21 equatorial, 13.3
3: H24-N1-C2-O3 62°; N1-C2-O3-C4 -179°; C2-O3-C4-O5 0°; O3-C4-C6-N7 3°; N8-C9-C10-S11 134°; S11 on C12 axial; C16 on C15 equatorial; N20 on C21 axial, 16.6
4: H24-N1-C2-O3 -61°; N1-C2-O3-C4 -176°; C2-O3-C4-O5 -2°; O3-C4-C6-N7 3°; N8-C9-C10-S11 -65°; S11 on C12 equatorial; C16 on C15 axial; N20 on C21 equatorial, 29.7
5: H24-N1-C2-O3 -62°; N1-C2-O3-C4 179°; C2-O3-C4-O5 -180°; O3-C4-C6-N7 0°; N8-C9-C10-S11 123°; S11 on C12 equatorial; C16 on C15 axial; N20 on C21 equatorial, 32.9